## Bond strengths, calculated (gas phase, 298.15 K, from a machine-learned potential, ±0.5 kcal/mol)

### C#Cc1cc(CO)no1

bond: radicals formed | bond dissociation enthalpy (kcal/mol)
- C-C: [C]#C + OCc1c[c]on1 | 144.0
- C-C: C#Cc1c[c]no1 + [CH2]O | 105.0
- C-O: C#Cc1cc([CH2])no1 + hydroxyl radical ([OH]) | 84.0
- C-H: [C]#Cc1cc(CO)no1 + hydrogen atom ([H]) | 131.6
- C-H: C#Cc1[c]c(CO)no1 + hydrogen atom ([H]) | 122.3
- C-H: C#Cc1cc([CH]O)no1 + hydrogen atom ([H]) | 83.2
- O-H: C#Cc1cc(C[O])no1 + hydrogen atom ([H]) | 106.2

### Brc1ccon1

- C-Br: bromine atom ([Br]) + [c]1ccon1 | 83.1
- C-H: Brc1[c]con1 + hydrogen atom ([H]) | 122.7
- C-H: Brc1c[c]on1 + hydrogen atom ([H]) | 118.7

### CSCC(C)NC(C)=O

- C-S: methyl radical ([CH3]) + CC(=O)NC(C)C[S] | 72.9
- C-S: C[S] + [CH2]C(C)NC(C)=O | 74.2
- C-C: [CH2]SC + C[CH]NC(C)=O | 76.7
- C-C: CSC[CH]NC(C)=O + methyl radical ([CH3]) | 82.1
- C-N: C[CH]CSC + CC([NH])=O | 95.2
- C-N: CSCC(C)[NH] + acetyl radical (C[C]=O) | 96.8
- C-C: CSCC(C)N[C]=O + methyl radical ([CH3]) | 88.3
- C-H: [CH2]SCC(C)NC(C)=O + hydrogen atom ([H]) | 94.0
- C-H: CS[CH]C(C)NC(C)=O + hydrogen atom ([H]) | 93.8
- C-H: CSC[C](C)NC(C)=O + hydrogen atom ([H]) | 92.8
- C-H: [CH2]C(CSC)NC(C)=O + hydrogen atom ([H]) | 102.2
- N-H: CSCC(C)[N]C(C)=O + hydrogen atom ([H]) | 106.2
- C-H: [CH2]C(=O)NC(C)CSC + hydrogen atom ([H]) | 98.3